## Heats of reaction (computed, isolated molecules, 298.15 K, ±2 to 5 kJ/mol)

reaction,heat of reaction (kJ/mol)
ON=Cc1cc(COC23CCCCC2CCNC3)ccn1 + C (methane) → C=NO + Cc1cc(COC23CCCCC2CCNC3)ccn1,33
ON=Cc1cc(COC23CCCCC2CCNC3)ccn1 + ClCl (chlorine) → ON=Cc1cc(C(Cl)OC23CCCCC2CCNC3)ccn1 + Cl (hydrogen chloride),-114
ON=Cc1cc(Cl)c[nH]1 + O[N+](=O)[O-] (nitric acid) → O=[N+]([O-])c1c(Cl)c[nH]c1C=NO + O (water),-102
ON=Cc1cc(Cl)c[nH]1 + ClCl (chlorine) → ON=Cc1cc(Cl)c(Cl)[nH]1 + Cl (hydrogen chloride),-110
ON=Cc1cc(O)co1 + C (methane) → C=NO + Cc1cc(O)co1,30
ON=Cc1cc(O)co1 + O[N+](=O)[O-] (nitric acid) → O=[N+]([O-])c1oc(C=NO)cc1O + O (water),-133
ON=Cc1cc[nH]c1 + ClCl (chlorine) → ON=Cc1cc[nH]c1Cl + Cl (hydrogen chloride),-111
ON=Cc1cc[nH]c1 + C (methane) → C=NO + Cc1cc[nH]c1,44